Calculated bond dissociation enthalpy by substituent (gas phase, 298.15 K, machine-learned potential, ±2 kJ/mol):

{"substituent": "chloromethyl", "molecule": "NCC(=O)C(=O)CCCl", "product": "NC[C]=O + O=[C]CCCl", "bond_dissociation_enthalpy_kj_per_mol": 305}
{"substituent": "H", "molecule": "CC(=O)C(=O)CN", "product": "C[C]=O + NC[C]=O", "bond_dissociation_enthalpy_kj_per_mol": 304}
{"substituent": "cyclobutyl", "molecule": "NCC(=O)C(=O)CC1CCC1", "product": "NC[C]=O + O=[C]CC1CCC1", "bond_dissociation_enthalpy_kj_per_mol": 304}
{"substituent": "acetyl", "molecule": "CC(=O)CC(=O)C(=O)CN", "product": "CC(=O)C[C]=O + NC[C]=O", "bond_dissociation_enthalpy_kj_per_mol": 311}
{"substituent": "methylthio", "molecule": "CSCC(=O)C(=O)CN", "product": "CSC[C]=O + NC[C]=O", "bond_dissociation_enthalpy_kj_per_mol": 309}
{"substituent": "4-methylphenyl", "molecule": "Cc1ccc(CC(=O)C(=O)CN)cc1", "product": "Cc1ccc(C[C]=O)cc1 + NC[C]=O", "bond_dissociation_enthalpy_kj_per_mol": 308}
{"substituent": "acetoxy", "molecule": "CC(=O)OCC(=O)C(=O)CN", "product": "CC(=O)OC[C]=O + NC[C]=O", "bond_dissociation_enthalpy_kj_per_mol": 306}

{"substituent": "ethyl", "molecule": "CCCNS(=O)(=O)c1cccc(N)c1", "product": "[CH2]CC + [NH]S(=O)(=O)c1cccc(N)c1", "bond_dissociation_enthalpy_kj_per_mol": 376}
{"substituent": "carboxy", "molecule": "Nc1cccc(S(=O)(=O)NCC(=O)O)c1", "product": "[NH]S(=O)(=O)c1cccc(N)c1 + [CH2]C(=O)O", "bond_dissociation_enthalpy_kj_per_mol": 357}
{"substituent": "acetamido", "molecule": "CC(=O)NCNS(=O)(=O)c1cccc(N)c1", "product": "[CH2]NC(C)=O + [NH]S(=O)(=O)c1cccc(N)c1", "bond_dissociation_enthalpy_kj_per_mol": 371}
{"substituent": "phenyl", "molecule": "Nc1cccc(S(=O)(=O)NCc2ccccc2)c1", "product": "[NH]S(=O)(=O)c1cccc(N)c1 + [CH2]c1ccccc1", "bond_dissociation_enthalpy_kj_per_mol": 328}
{"substituent": "methyl", "molecule": "CCNS(=O)(=O)c1cccc(N)c1", "product": "[CH2]C + [NH]S(=O)(=O)c1cccc(N)c1", "bond_dissociation_enthalpy_kj_per_mol": 375}
{"substituent": "acetoxy", "molecule": "CC(=O)OCNS(=O)(=O)c1cccc(N)c1", "product": "[CH2]OC(C)=O + [NH]S(=O)(=O)c1cccc(N)c1", "bond_dissociation_enthalpy_kj_per_mol": 396}
{"substituent": "methoxycarbonyl", "molecule": "COC(=O)CNS(=O)(=O)c1cccc(N)c1", "product": "[CH2]C(=O)OC + [NH]S(=O)(=O)c1cccc(N)c1", "bond_dissociation_enthalpy_kj_per_mol": 362}
{"substituent": "methoxy", "molecule": "COCNS(=O)(=O)c1cccc(N)c1", "product": "[CH2]OC + [NH]S(=O)(=O)c1cccc(N)c1", "bond_dissociation_enthalpy_kj_per_mol": 376}
{"substituent": "dimethylamino", "molecule": "CN(C)CNS(=O)(=O)c1cccc(N)c1", "product": "[CH2]N(C)C + [NH]S(=O)(=O)c1cccc(N)c1", "bond_dissociation_enthalpy_kj_per_mol": 351}
{"substituent": "H", "molecule": "CNS(=O)(=O)c1cccc(N)c1", "product": "[CH3] + [NH]S(=O)(=O)c1cccc(N)c1", "bond_dissociation_enthalpy_kj_per_mol": 371}
{"substituent": "cyano", "molecule": "N#CCNS(=O)(=O)c1cccc(N)c1", "product": "[CH2]C#N + [NH]S(=O)(=O)c1cccc(N)c1", "bond_dissociation_enthalpy_kj_per_mol": 329}
{"substituent": "amino", "molecule": "NCNS(=O)(=O)c1cccc(N)c1", "product": "[CH2]N + [NH]S(=O)(=O)c1cccc(N)c1", "bond_dissociation_enthalpy_kj_per_mol": 359}
{"substituent": "cyclopropyl", "molecule": "Nc1cccc(S(=O)(=O)NCC2CC2)c1", "product": "[NH]S(=O)(=O)c1cccc(N)c1 + [CH2]C1CC1", "bond_dissociation_enthalpy_kj_per_mol": 368}
{"substituent": "hydroxy", "molecule": "Nc1cccc(S(=O)(=O)NCO)c1", "product": "[NH]S(=O)(=O)c1cccc(N)c1 + [CH2]O", "bond_dissociation_enthalpy_kj_per_mol": 385}
{"substituent": "carbamoyl", "molecule": "NC(=O)CNS(=O)(=O)c1cccc(N)c1", "product": "[CH2]C(N)=O + [NH]S(=O)(=O)c1cccc(N)c1", "bond_dissociation_enthalpy_kj_per_mol": 363}
{"substituent": "acetyl", "molecule": "CC(=O)CNS(=O)(=O)c1cccc(N)c1", "product": "[CH2]C(C)=O + [NH]S(=O)(=O)c1cccc(N)c1", "bond_dissociation_enthalpy_kj_per_mol": 356}
{"substituent": "bromo", "molecule": "Nc1cccc(S(=O)(=O)NCBr)c1", "product": "[NH]S(=O)(=O)c1cccc(N)c1 + [CH2]Br", "bond_dissociation_enthalpy_kj_per_mol": 376}
{"substituent": "aminomethyl", "molecule": "NCCNS(=O)(=O)c1cccc(N)c1", "product": "[CH2]CN + [NH]S(=O)(=O)c1cccc(N)c1", "bond_dissociation_enthalpy_kj_per_mol": 386}
{"substituent": "fluoro", "molecule": "Nc1cccc(S(=O)(=O)NCF)c1", "product": "[NH]S(=O)(=O)c1cccc(N)c1 + [CH2]F", "bond_dissociation_enthalpy_kj_per_mol": 398}
{"substituent": "nitro", "molecule": "Nc1cccc(S(=O)(=O)NC[N+](=O)[O-])c1", "product": "[NH]S(=O)(=O)c1cccc(N)c1 + [CH2][N+](=O)[O-]", "bond_dissociation_enthalpy_kj_per_mol": 381}